# Calculated electron affinities of radicals (isolated molecules, 298.15 K, ±2 kJ/mol)

radical	anion	electron affinity (kJ/mol)
[NH]CCOC(=O)CC(F)(F)F	[NH-]CCOC(=O)CC(F)(F)F	118.4
C#CC1CC(C=O)C[CH]C1=O	C#CC1CC(C=O)C[CH-]C1=O	201.8
C#CC1C[C](C=O)CCC1=O	C#CC1C[C-](C=O)CCC1=O	209.3
C#C[C]1CC(C=O)CCC1=O	C#C[C-]1CC(C=O)CCC1=O	215.6
CCCNC(=O)O[CH]C=O	CCCNC(=O)O[CH-]C=O	220.7
CC(C)(C)CC=Cc1cccc([S])c1	CC(C)(C)CC=Cc1cccc([S-])c1	234.1
NCCOC(=O)[CH]C(F)(F)F	NCCOC(=O)[CH-]C(F)(F)F	264.4
CCC[N]C(=O)OCC=O	CCC[N-]C(=O)OCC=O	294.9
[C]#CC1CC(C=O)CCC1=O	[C-]#CC1CC(C=O)CCC1=O	346.3